Calculated conformers of COC(=O)N1CC[C@@H](S(C)(=O)=O)C1 (isolated molecules, atoms numbered as in the SMILES, hydrogens last, from a machine-learned potential, ±0.1 kcal/mol)

conformer,shape,energy above the lowest (kcal/mol)
1,C1-O2-C3-O4 0°; O2-C3-N5-C6 11°; C7-C8-S9-C10 -174°,0.00
2,C1-O2-C3-O4 1°; O2-C3-N5-C6 -3°; C7-C8-S9-C10 177°,0.18
3,C1-O2-C3-O4 0°; O2-C3-N5-C6 -178°; C7-C8-S9-C10 179°,0.43
4,C1-O2-C3-O4 0°; O2-C3-N5-C6 175°; C7-C8-S9-C10 63°,0.53
5,C1-O2-C3-O4 0°; O2-C3-N5-C6 -179°; C7-C8-S9-C10 -65°,0.62